**Tautomeric equilibria, calculated (isolated molecules, 298.15 K, from a machine-learned potential, ±0.3 kcal/mol)**

tautomer A	tautomer B	ΔH (A to B) (kcal/mol)	ΔG (A to B) (kcal/mol)	B at equilibrium (%)
CC(=O)CCO	C=C(O)CCO	12.7	13.4	<1
CC(O)=CCO	C=C(O)CCO	2.5	2.6	1